Computed positions (Å), a molecule relaxed and distorted. Atoms in the order of the SMILES, hydrogens last

# C[C@@](N)(O)CCF

54.0 kJ/mol higher:
Positions:
C1 -0.843 -1.157 -0.621
C2 0.118 0.020 -0.664
N3 1.113 -0.291 -1.720
O4 -0.576 1.190 -1.111
C5 0.782 0.290 0.688
C6 -0.160 0.403 1.860
F7 -1.112 1.407 1.639
H8 -1.701 -0.935 0.012
H9 -0.344 -2.052 -0.252
H10 -1.214 -1.350 -1.627
H11 0.746 -0.422 -2.522
H12 1.764 0.536 -1.701
H13 -1.122 1.509 -0.387
H14 1.369 1.207 0.599
H15 1.470 -0.528 0.903
H16 0.375 0.671 2.769
H17 -0.714 -0.518 2.028

Relaxed:
Positions:
C1 -0.843 -1.157 -0.621
C2 0.118 0.020 -0.664
N3 1.162 -0.274 -1.611
O4 -0.576 1.190 -1.111
C5 0.782 0.290 0.688
C6 -0.160 0.403 1.860
F7 -1.112 1.407 1.639
H8 -1.701 -0.935 0.012
H9 -0.344 -2.052 -0.252
H10 -1.214 -1.350 -1.627
H11 0.746 -0.422 -2.522
H12 1.764 0.536 -1.701
H13 -1.122 1.509 -0.387
H14 1.369 1.207 0.599
H15 1.470 -0.528 0.903
H16 0.375 0.671 2.769
H17 -0.714 -0.518 2.028